## Calculated electron affinities of radicals (isolated molecules, 298.15 K, from a machine-learned potential, ±0.02 eV)

radical	anion	electron affinity (eV)
CC(C)(C)C[C](Cl)C=O	CC(C)(C)C[C-](Cl)C=O	2.046